## Computed isomers (gas phase, 298.15 K, machine-learned potential, ±0.011 eV)

### C10H13NS

isomer                          relative enthalpy (eV)
c1csc([C@@H]2N[C@H]2C2CCC2)c1   0.010
c1csc([C@@H]2N[C@@H]2C2CCC2)c1  0.000

### C17H21N3S

isomer                                          relative enthalpy (eV)
c1cc(C[C@@H]2CS[C@@H]3CCCC[C@@H]3C2)c2nncnc2c1  0.102
c1cc(C[C@@H]2CS[C@H]3CCCC[C@H]3C2)c2nncnc2c1    0.081
c1cc(C[C@@H]2CS[C@@H]3CCCC[C@H]3C2)c2nncnc2c1   0.002
c1cc(C[C@@H]2CS[C@H]3CCCC[C@@H]3C2)c2nncnc2c1   0.000